## Computed heats of reaction (gas phase, 298.15 K, from a machine-learned potential, ±0.03 eV)

reaction: ΔH (eV)
CC1C=CC(CCO)C=C1 + CC=O → CC(=O)C1C=CC(CCO)C=C1 + C: -0.446
CC(=O)C1C=CC(CCO)CC1Cl → CC(=O)C1C=CC(CCO)C=C1 + Cl: 0.556
CC(=O)C1C=CC(CCO)CC1Br → CC(=O)C1C=CC(CCO)C=C1 + Br: 0.618
CC(O)(O)C1C=CC(CCO)C=C1 → CC(=O)C1C=CC(CCO)C=C1 + O: 0.216
CC(=O)C1C=CC(CCO)C(Br)C1 → CC(=O)C1C=CC(CCO)C=C1 + Br: 0.686
CC(O)C1C=CC(CCO)C=C1 → CC(=O)C1C=CC(CCO)C=C1 + [H][H]: 0.613
CC(=O)C1C=CC(CCO)CC1O → CC(=O)C1C=CC(CCO)C=C1 + O: 0.388
CC(=O)C1C=CC(CCO)C(Cl)C1 → CC(=O)C1C=CC(CCO)C=C1 + Cl: 0.539
CC(=O)C1C=CC(CO)CC1Br → CC(=O)C1C=CC(CO)C=C1 + Br: 0.646
CC(=O)C1C=CC(CO)C(Br)C1 → CC(=O)C1C=CC(CO)C=C1 + Br: 0.665
CC + O=CC1C=CC(CO)C=C1 → CC(=O)C1C=CC(CO)C=C1 + C: -0.458
CC(=O)C1C=CC(C=O)C=C1 + [H][H] → CC(=O)C1C=CC(CO)C=C1: -0.856
CC(=O)C1C=CC(C(O)Cl)C=C1 + Cl → CC(=O)C1C=CC(CO)C=C1 + ClCl: 1.517
COC(C)(O)C1C=CC(CO)C=C1 → CC(=O)C1C=CC(CO)C=C1 + CO: 0.406
CC(=O)C1C=CC(CO)CC1 → CC(=O)C1C=CC(CO)C=C1 + [H][H]: 1.129
CC(O)C1C=CCC=C1 → CC(=O)C1C=CCC=C1 + [H][H]: 0.638
CC + O=CC1C=CCC=C1 → CC(=O)C1C=CCC=C1 + C: -0.417
CC(=O)C1C=CCCC1 → CC(=O)C1C=CCC=C1 + [H][H]: 1.186
CN=C(C)C1C=CCC=C1 + O → CC(=O)C1C=CCC=C1 + CN: 0.049
CC1C=CCC=C1 + CC=O → CC(=O)C1C=CCC=C1 + C: -0.374
CC(=O)C1(Cl)C=CCC=C1 + Cl → CC(=O)C1C=CCC=C1 + ClCl: 1.292
CC(=O)C1C=CC(Cl)C=C1 + Cl → CC(=O)C1C=CCC=C1 + ClCl: 1.281
CC(=O)C1C=CCC(Br)C1Br → CC(=O)C1C=CCC=C1 + BrBr: 1.214
COC(C)(O)CC1C=CC(C(F)F)C=C1 → CC(=O)CC1C=CC(C(F)F)C=C1 + CO: 0.285
O=C(CCl)CC1C=CC(C(F)F)C=C1 + Cl → CC(=O)CC1C=CC(C(F)F)C=C1 + ClCl: 1.049
CC(O)(O)CC1C=CC(C(F)F)C=C1 → CC(=O)CC1C=CC(C(F)F)C=C1 + O: 0.151
CC(=O)CC1C=CC(C(F)F)C(Cl)C1 → CC(=O)CC1C=CC(C(F)F)C=C1 + Cl: 0.564
CC(=O)CC1C=CC(C(F)F)C(Br)C1Br → CC(=O)CC1C=CC(C(F)F)C=C1 + BrBr: 1.188
CC(C)=O + CC1C=CC(C(F)F)C=C1 → CC(=O)CC1C=CC(C(F)F)C=C1 + C: -0.123
CC(=O)CC1C=CC(C(F)F)C(O)C1 → CC(=O)CC1C=CC(C(F)F)C=C1 + O: 0.380
CC(=O)CC1C=CC(C(F)F)CC1Cl → CC(=O)CC1C=CC(C(F)F)C=C1 + Cl: 0.652